**Enthalpies of isomers (calculated, isolated molecules, 298.15 K, from a machine-learned potential, ±1.2 kJ/mol)**

**C16H27N3O2S**

{"isomer": "C[C@H](c1cnc(S(C)(=O)=O)[nH]1)[C@]12CCCC[C@@H]1CNCCC2", "enthalpy_above_the_lowest_of_these_kj_per_mol": 0}
{"isomer": "C[C@H](c1cnc(S(C)(=O)=O)[nH]1)[C@]12CCCC[C@H]1CNCCC2", "enthalpy_above_the_lowest_of_these_kj_per_mol": 10}
{"isomer": "C[C@H](c1cnc(S(C)(=O)=O)[nH]1)[C@@]12CCCC[C@H]1CNCCC2", "enthalpy_above_the_lowest_of_these_kj_per_mol": 22}
{"isomer": "C[C@H](c1cnc(S(C)(=O)=O)[nH]1)[C@@]12CCCC[C@@H]1CNCCC2", "enthalpy_above_the_lowest_of_these_kj_per_mol": 23}

**C9H11NO2S**

{"isomer": "NC[C@H](O)/C=C/C(=O)c1cccs1", "enthalpy_above_the_lowest_of_these_kj_per_mol": 0}
{"isomer": "NC[C@H](O)/C=C\\C(=O)c1cccs1", "enthalpy_above_the_lowest_of_these_kj_per_mol": 7}